Computed reaction enthalpies from bond strengths (isolated molecules, 298.15 K, bond dissociation enthalpies in kcal/mol, from a machine-learned potential, ±0.5 kcal/mol)

C=C(C)CC(=O)CF + S → C=C(C)S + CC(=O)CF
Broken: C-C in C=C(C)CC(=O)CF 91.4, S-H in S 90.9
Formed: C-S in C=C(C)S 84.4, C-H in CC(=O)CF 95.8
ΔH = 182.3 - 180.2 = 2.1 kcal/mol